Geometry of C=C[C@H]1C(=O)N[C@@H]1[S@@](C)=O, C6H9NO2S (calculated, gas phase, Å, at the energy minimum):

Rotational constants (GHz): 1.555, 0.991, 0.706

19
C6H9NO2S
H 2.568 -1.115 0.452
C 0.939 0.267 0.047
H -0.832 -0.401 -1.198
H 0.064 1.909 -2.422
H -0.191 -2.280 -0.220
H 1.364 -3.192 0.160
O 2.673 1.587 -1.267
C -0.376 0.478 -0.740
C 1.516 -1.098 0.190
C -2.127 -0.038 1.194
O -0.962 2.331 1.078
H -2.564 -0.809 0.562
S -1.663 1.377 0.189
H 0.915 0.808 0.996
H -2.867 0.319 1.906
N 0.358 1.333 -1.651
C 0.860 -2.246 0.033
C 1.574 1.179 -1.029
H -1.248 -0.409 1.719